# Electron affinities of radicals, computed (isolated molecules, 298.15 K, machine-learned potential, ±0.7 kcal/mol)

radical: anion; electron affinity (kcal/mol)
- [CH2]C(=O)c1cccc2nc(Sc3ccc(S(C)(=O)=O)nc3)nnc12: [CH2-]C(=O)c1cccc2nc(Sc3ccc(S(C)(=O)=O)nc3)nnc12; 57.9
- [CH2]S(=O)(=O)c1ccc(Sc2nnc3c(C(C)=O)cccc3n2)cn1: [CH2-]S(=O)(=O)c1ccc(Sc2nnc3c(C(C)=O)cccc3n2)cn1; 61.7
- [CH2]C(=O)c1cccnc1CC: [CH2-]C(=O)c1cccnc1CC; 53.0
- CS[CH]C(=O)OCC(F)(F)F: CS[CH-]C(=O)OCC(F)(F)F; 49.3